Reaction thermochemistry (computed, isolated molecules, 298.15 K, ±0.4 to 0.7 kcal/mol)

reaction	type	heat of reaction (kcal/mol)
PC(Cl)Cl + Cl -> PCCl + ClCl	reverse of the chlorination of a saturated carbon	24.9
OCP + Cl -> PCCl + O	reverse of the exchange of chlorine for hydroxyl	-6.4
PC(S)Cl + Cl -> PCS + ClCl	reverse of the chlorination of a saturated carbon	26.6
O=[N+]([O-])c1cc(Cl)ccc1CP + O -> PCc1ccc(Cl)cc1 + O[N+](=O)[O-]	reverse of the nitration of the aromatic ring with nitric acid	26.7
PCc1ccc(Cl)cc1Cl + Cl -> PCc1ccc(Cl)cc1 + ClCl	reverse of the chlorination of the aromatic ring	29.5
PC(Cl)c1ccc(Cl)cc1 + Cl -> PCc1ccc(Cl)cc1 + ClCl	reverse of the chlorination of a saturated carbon	26.8
CP + Cc1ccc(Cl)cc1 -> PCc1ccc(Cl)cc1 + C	reverse of the exchange of groups with methane	-2.6
O=[N+]([O-])c1cc(CP)ccc1Cl + O -> PCc1ccc(Cl)cc1 + O[N+](=O)[O-]	reverse of the nitration of the aromatic ring with nitric acid	23.4
PCc1ccc(Cl)c(Cl)c1 + Cl -> PCc1ccc(Cl)cc1 + ClCl	reverse of the chlorination of the aromatic ring	27.3
PCc1cc(Cl)co1 + Cl -> PCc1ccco1 + ClCl	reverse of the chlorination of the aromatic ring	26.2
O=[N+]([O-])c1ccoc1CP + O -> PCc1ccco1 + O[N+](=O)[O-]	reverse of the nitration of the aromatic ring with nitric acid	29.4
CP + Cc1ccco1 -> PCc1ccco1 + C	reverse of the exchange of groups with methane	-1.8
PCc1occc1Cl + Cl -> PCc1ccco1 + ClCl	reverse of the chlorination of the aromatic ring	27.1
PC(Cl)c1ccco1 + Cl -> PCc1ccco1 + ClCl	reverse of the chlorination of a saturated carbon	25.5
O=[N+]([O-])c1coc(CP)c1 + O -> PCc1ccco1 + O[N+](=O)[O-]	reverse of the nitration of the aromatic ring with nitric acid	27.6
O=[N+]([O-])c1cc(CP)ccn1 + O -> PCc1ccncc1 + O[N+](=O)[O-]	reverse of the nitration of the aromatic ring with nitric acid	28.9
CP + Cc1ccncc1 -> PCc1ccncc1 + C	reverse of the exchange of groups with methane	-2.5
O=[N+]([O-])c1cnccc1CP + O -> PCc1ccncc1 + O[N+](=O)[O-]	reverse of the nitration of the aromatic ring with nitric acid	26.9
PCc1ccncc1Cl + Cl -> PCc1ccncc1 + ClCl	reverse of the chlorination of the aromatic ring	29.5
PC(Cl)c1ccncc1 + Cl -> PCc1ccncc1 + ClCl	reverse of the chlorination of a saturated carbon	25.9
PCc1ccnc(Cl)c1 + Cl -> PCc1ccncc1 + ClCl	reverse of the chlorination of the aromatic ring	31.0
[SiH3]C(P)Cl + Cl -> [SiH3]CP + ClCl	reverse of the chlorination of a saturated carbon	25.0